# Computed isomers (isolated molecules, 298.15 K)

## C11H23N6O6P (±0.3 kcal/mol)

isomer,ΔH relative to the lowest isomer listed (kcal/mol)
CO[C@](O)(OC(N)=O)[C@](N)(OC)n1cnc(OCP(C)C)c1NN,0.0
CO[C@](O)(OC(N)=O)[C@@](N)(OC)n1cnc(OCP(C)C)c1NN,2.3

## C12H13ClF6N2O2 (±0.3 kcal/mol)

isomer,ΔH relative to the lowest isomer listed (kcal/mol)
C=C(OC(F)(F)F)[C@]1(/C=N/O)CC[C@@H]2C[C@H](Cl)[C@]2(C(F)(F)F)N1,0.0
C=C(OC(F)(F)F)[C@]1(/C=N/O)CC[C@H]2C[C@H](Cl)[C@@]2(C(F)(F)F)N1,2.1
C=C(OC(F)(F)F)[C@]1(/C=N\O)CC[C@H]2C[C@H](Cl)[C@@]2(C(F)(F)F)N1,4.4
C=C(OC(F)(F)F)[C@]1(/C=N/O)CC[C@H]2C[C@H](Cl)[C@]2(C(F)(F)F)N1,17.6

## C13H15N4O4P (±0.9 kcal/mol)

isomer,ΔH relative to the lowest isomer listed (kcal/mol)
CP(C)c1ccc(C(N)=O)c(C(=O)Oc2nc(CO)n[nH]2)c1,0.0
C#CN(C(=O)O)c1cc(C)nc([P@](C)[C@@H](OC)[C@H](O)C#N)n1,61.7
CP(C)c1ccccc1C(=O)[C@H](/C=N\O)c1noc(NO)n1,111.6

## C13H19BrN6O3S (±0.3 kcal/mol)

isomer,ΔH relative to the lowest isomer listed (kcal/mol)
CN(C)[C@]1(S(=O)(=O)c2cc(Br)nc(N[C@H]3CC[C@@H]3/C=N\O)n2)CN1,0.0
CN(C)[C@]1(S(=O)(=O)c2cc(Br)nc(N[C@H]3CC[C@H]3/C=N/O)n2)CN1,0.1
CN(C)[C@]1(S(=O)(=O)c2cc(Br)nc(N[C@H]3CC[C@@H]3/C=N/O)n2)CN1,0.2
CN(C)[C@]1(S(=O)(=O)c2cc(Br)nc(N[C@@H]3CC[C@H]3/C=N/O)n2)CN1,1.1

## C8H10F2O2 (±0.2 kcal/mol)

isomer,ΔH relative to the lowest isomer listed (kcal/mol)
C=C(CO/C=C/C(F)F)C(C)=O,0.0
C=C(CO/C=C\C(F)F)C(C)=O,0.2

## C13H15ClS (±0.2 kcal/mol)

isomer,ΔH relative to the lowest isomer listed (kcal/mol)
CS[C@H]1C=CCC[C@H]1c1ccc(Cl)cc1,0.0
CS[C@H]1C=CCC[C@@H]1c1ccc(Cl)cc1,0.6

## C9H10S2 (±0.2 kcal/mol)

isomer,ΔH relative to the lowest isomer listed (kcal/mol)
S/C(=C\c1cccs1)C1CC1,0.0
S/C(=C/c1cccs1)C1CC1,1.0

## C8H10OS (±0.5 kcal/mol)

isomer,ΔH relative to the lowest isomer listed (kcal/mol)
CS/C(C)=C/c1ccco1,0.0
S\C=C/C=C/C=C/[C@H]1CO1,35.6
C=C[C@H](S)O/C=C\C#CC,46.9